A distorted molecule, computed positions (Å) and forces (kcal/mol/Å, ±0.2). Atoms in the order of the SMILES, hydrogens last

[O-][N+]#Cc1cccs1

Energy above the relaxed shape: 40.5 kcal/mol

{"atoms": ["O", "N", "C", "C", "C", "C", "C", "S", "H", "H", "H"],
 "positions": [[-0.886, 2.899, -2.991], [-0.56, 1.986, -2.205], [-0.458, 1.314, -1.364], [-0.128, 0.373, -0.304], [0.075, -0.916, -0.364], [0.219, -1.57, 0.975], [0.527, -0.469, 1.928], [0.079, 1.075, 1.29], [0.112, -1.585, -1.114], [0.433, -2.565, 1.128], [0.643, -0.595, 2.923]],
 "forces": [[19.9, -33.6, 9.4], [-61.3, 216.0, -211.6], [51.4, -203.3, 217.8], [-14.2, 99.0, -14.2], [-1.9, -74.1, 105.5], [40.6, 162.2, 4.9], [-58.7, -57.8, -111.5], [11.0, -28.0, -6.5], [-6.2, -31.3, -71.3], [6.7, -43.8, 8.4], [12.5, -5.2, 69.0]]}